# Reaction enthalpies from bond strengths (calculated, gas phase, 298.15 K, bond dissociation enthalpies in kJ/mol, from a machine-learned potential, ±2 kJ/mol)

CC(OO)c1ccc(C#N)cc1 + ClCl -> Cl + N#Cc1ccc(C(CCl)OO)cc1
Broken: H-C in CC(OO)c1ccc(C#N)cc1 433.2, Cl-Cl in ClCl 242.0
Formed: H-Cl in Cl 431.1, C-Cl in N#Cc1ccc(C(CCl)OO)cc1 352.1
ΔH = 675.2 - 783.2 = -108.0 kJ/mol

COC(=O)CCOO + C -> CCCOO + COC=O
Broken: C-C in COC(=O)CCOO 396.5, C-H in C 438.0
Formed: C-C in CCCOO 378.3, C-H in COC=O 415.9
ΔH = 834.5 - 794.2 = 40.3 kJ/mol